**Reaction energies, computed (isolated molecules, 298.15 K, from a machine-learned potential, ±4 kJ/mol)**

| reaction | type | heat of reaction (kJ/mol) | Gibbs energy of reaction (kJ/mol) | log10 K |
| --- | --- | --- | --- | --- |
| CC(C)(C)c1nc2ccc(CN)cc2[nH]1 + methane (C) -> methylamine (CN) + Cc1ccc2nc(C(C)(C)C)[nH]c2c1 | exchange of groups with methane | 18 | 8 | -1.4 |
| CC(C)(C)c1nc2ccc(CN)cc2[nH]1 + chlorine (ClCl) -> CC(C)(CCl)c1nc2ccc(CN)cc2[nH]1 + hydrogen chloride (Cl) | chlorination of a saturated carbon | -122 | -118 | 20.7 |
| CC(C)(C)c1nc2ccc(CN)cc2[nH]1 + chlorine (ClCl) -> CC(C)(C)c1nc2ccc(C(N)Cl)cc2[nH]1 + hydrogen chloride (Cl) | chlorination of a saturated carbon | -143 | -139 | 24.3 |
| CC(C)(C)c1nc2ccc(CN)cc2[nH]1 + nitric acid (O[N+](=O)[O-]) -> CC(C)(C)c1nc2ccc(CN)c([N+](=O)[O-])c2[nH]1 + water (O) | nitration of the aromatic ring with nitric acid | -135 | -124 | 21.8 |